Bonds broken and formed (computed, gas phase, 298.15 K, bond dissociation enthalpies in kcal/mol, ±0.5 kcal/mol):

O=C(O)CC=CCOO + water (O) -> OC=CCOO + acetic acid (CC(=O)O); broken C-C in O=C(O)CC=CCOO 99.2, O-H in water (O) 118.6; formed C-O in OC=CCOO 112.1, C-H in acetic acid (CC(=O)O) 98.6; ΔH 217.8 - 210.7 = 7.1 kcal/mol

C1CCC(C2CC2)OC1 + chlorine (ClCl) -> hydrogen chloride (Cl) + ClC1(C2CCCCO2)CC1; broken H-C in C1CCC(C2CC2)OC1 107.7, Cl-Cl in chlorine (ClCl) 57.8; formed H-Cl in hydrogen chloride (Cl) 103.0, C-Cl in ClC1(C2CCCCO2)CC1 92.5; ΔH 165.5 - 195.5 = -30.0 kcal/mol

FCSCC(F)(F)F + ammonia (N) -> NF + FCSCC(F)F; broken F-C in FCSCC(F)(F)F 125.8, N-H in ammonia (N) 107.2; formed F-N in NF 69.7, C-H in FCSCC(F)F 101.0; ΔH 233.0 - 170.7 = 62.3 kcal/mol

OC1CCOCC1 + chlorine (ClCl) -> hydrogen chloride (Cl) + OC1(Cl)CCOCC1; broken H-C in OC1CCOCC1 94.2, Cl-Cl in chlorine (ClCl) 57.8; formed H-Cl in hydrogen chloride (Cl) 103.0, C-Cl in OC1(Cl)CCOCC1 85.0; ΔH 152.0 - 188.0 = -36.0 kcal/mol

CC(=O)CC(C)(C)C + hydrogen bromide (Br) -> CC(=O)CBr + isobutane (CC(C)C); broken C-C in CC(=O)CC(C)(C)C 80.4, Br-H in hydrogen bromide (Br) 87.2; formed C-Br in CC(=O)CBr 62.5, C-H in isobutane (CC(C)C) 96.8; ΔH 167.6 - 159.3 = 8.3 kcal/mol

CC(C)(O)CC1CC1 + methane (C) -> tert-butanol (CC(C)(C)O) + methylcyclopropane (CC1CC1); broken C-C in CC(C)(O)CC1CC1 83.0, C-H in methane (C) 104.7; formed C-C in tert-butanol (CC(C)(C)O) 86.2, C-H in methylcyclopropane (CC1CC1) 98.5; ΔH 187.7 - 184.7 = 3.0 kcal/mol

CC(C)(CCN)[N+](=O)[O-] + methane (C) -> CCC(C)(C)[N+](=O)[O-] + methylamine (CN); broken C-C in CC(C)(CCN)[N+](=O)[O-] 83.7, C-H in methane (C) 104.7; formed C-C in CCC(C)(C)[N+](=O)[O-] 91.0, C-H in methylamine (CN) 92.7; ΔH 188.4 - 183.7 = 4.7 kcal/mol